Calculated reaction thermochemistry (isolated molecules, 298.15 K, ±3 kJ/mol)

{"reaction": "CC(=O)Oc1cc(F)ccn1 + chlorine (ClCl) -> O=C(CCl)Oc1cc(F)ccn1 + hydrogen chloride (Cl)", "type": "chlorination of a saturated carbon", "heat_of_reaction_kj_per_mol": -94}
{"reaction": "CC(=O)Oc1cc(F)ccn1 + water (O) -> acetic acid (CC(=O)O) + Oc1cc(F)ccn1", "type": "hydrolysis of the C(=O)-O bond", "heat_of_reaction_kj_per_mol": -33}
{"reaction": "CC(=O)Oc1cc(F)ccn1 + nitric acid (O[N+](=O)[O-]) -> CC(=O)Oc1cc(F)c([N+](=O)[O-])cn1 + water (O)", "type": "nitration of the aromatic ring with nitric acid", "heat_of_reaction_kj_per_mol": -87}
{"reaction": "CC(=O)Oc1cc(N)ccn1 + water (O) -> acetic acid (CC(=O)O) + Nc1ccnc(O)c1", "type": "hydrolysis of the C(=O)-O bond", "heat_of_reaction_kj_per_mol": -31}
{"reaction": "CC(=O)Oc1cc(N)ccn1 + methane (C) -> ethane (CC) + Nc1ccnc(OC=O)c1", "type": "exchange of groups with methane", "heat_of_reaction_kj_per_mol": 37}
{"reaction": "CC(=O)Oc1cc(N)ccn1 + chlorine (ClCl) -> CC(=O)Oc1cc(N)c(Cl)cn1 + hydrogen chloride (Cl)", "type": "chlorination of the aromatic ring", "heat_of_reaction_kj_per_mol": -123}
{"reaction": "CC(=O)Oc1cc(N)ccn1 + chlorine (ClCl) -> Nc1ccnc(OC(=O)CCl)c1 + hydrogen chloride (Cl)", "type": "chlorination of a saturated carbon", "heat_of_reaction_kj_per_mol": -96}
{"reaction": "CC(=O)Oc1cc(S)ccn1 + nitric acid (O[N+](=O)[O-]) -> CC(=O)Oc1cc(S)c([N+](=O)[O-])cn1 + water (O)", "type": "nitration of the aromatic ring with nitric acid", "heat_of_reaction_kj_per_mol": -106}
{"reaction": "CC(=O)Oc1cc(S)ccn1 + water (O) -> acetic acid (CC(=O)O) + Oc1cc(S)ccn1", "type": "hydrolysis of the C(=O)-O bond", "heat_of_reaction_kj_per_mol": -32}
{"reaction": "CC(=O)Oc1cc(S)ccn1 + chlorine (ClCl) -> CC(=O)Oc1cc(S)cc(Cl)n1 + hydrogen chloride (Cl)", "type": "chlorination of the aromatic ring", "heat_of_reaction_kj_per_mol": -125}
{"reaction": "CC(=O)Oc1cc(S)ccn1 + chlorine (ClCl) -> O=C(CCl)Oc1cc(S)ccn1 + hydrogen chloride (Cl)", "type": "chlorination of a saturated carbon", "heat_of_reaction_kj_per_mol": -95}